Enthalpies of isomers (calculated, isolated molecules, 298.15 K)

C12H16N4O (±0.3 kcal/mol)

isomer	ΔH relative to the lowest isomer listed (kcal/mol)
CC(=O)Nc1ccnc(/N=N/[C@@H]2CC[C@H]2C)c1	0.0
CC(=O)Nc1ccnc(/N=N/[C@@H]2CC[C@@H]2C)c1	1.1

C10H17BrO4S (±0.3 kcal/mol)

isomer	ΔH relative to the lowest isomer listed (kcal/mol)
CS(=O)(=O)[C@@]12CC[C@@H](Br)[C@@H]1OC[C@H]2CCO	0.0
CS(=O)(=O)[C@@]12CC[C@@H](Br)[C@@H]1OC[C@@H]2CCO	0.4
CS(=O)(=O)[C@@]12CC[C@H](Br)[C@@H]1OC[C@@H]2CCO	1.1
CS(=O)(=O)[C@@]12CC[C@@H](Br)[C@H]1OC[C@@H]2CCO	20.3

C14H25N3O6S (±1 kcal/mol)

isomer	ΔH relative to the lowest isomer listed (kcal/mol)
NS(=O)(=O)[C@@]1(CO[C@H]2[C@@H]3CCN[C@@H]32)CCN[C@@H](CO)C[C@@H]1C(=O)O	0.0
CC(C)[C@@H]1CCOC[C@](OCO)(N(C)c2cc(S(N)(=O)=O)no2)C1	27.0

C13H21NO5S (±0.9 kcal/mol)

isomer	ΔH relative to the lowest isomer listed (kcal/mol)
N[C@@H]1CC[C@@H](O)C[C@@H]1S[C@@H]1CCCC1(C(=O)O)C(=O)O	0.0
CN[C@H]1[C@@H](C(=O)OC)C[C@@H]1S(=O)(=O)C1(C=O)CCCC1	60.4

C11H17PS2 (±0.6 kcal/mol)

isomer	ΔH relative to the lowest isomer listed (kcal/mol)
Cc1ccc(CSSCP(C)C)cc1	0.0
CP(C)CSSCCc1ccccc1	3.5

C17H19NO3 (±0.3 kcal/mol)

isomer	ΔH relative to the lowest isomer listed (kcal/mol)
O=C(c1ccoc1)[C@@]12CCCC[C@@H]1CCCc1cnoc12	0.0
O=C(c1ccoc1)[C@@]12CCCC[C@H]1CCCc1cnoc12	1.6

C4H7F2NO3 (±0.5 kcal/mol)

isomer	ΔH relative to the lowest isomer listed (kcal/mol)
NC(=O)CC(O)(O)C(F)F	0.0
N[C@@](O)(CC(=O)O)C(F)F	2.6
CON[C@@H](C(=O)O)C(F)F	57.5
O=[N+]([O-])C[C@@H](CO)C(F)F	84.6

C6H11NO (±0.4 kcal/mol)

isomer	ΔH relative to the lowest isomer listed (kcal/mol)
C1C[C@@H]2CNC[C@@H]2O1	0.0
C1CN[C@@H]2CO[C@@H]2C1	17.8
O/N=C/C1CCCC1	23.3
C[C@H]1C[C@@H](/C=N/O)C1	39.4